## Conformers (calculated, isolated molecules, atoms numbered as in the SMILES, hydrogens last, from a machine-learned potential, ±0.1 kcal/mol)

### O=C(NC1CCCCC1)[C@H](O)C[C@@H](CO)[C@]1(C(F)F)CNCN1

conformer: shape | ΔE (kcal/mol)
1: O1-C2-N3-C4 5°; C2-N3-C4-C5 -133°; O1-C2-C10-O11 -177°; C2-C10-O11-H37 -116°; C2-C10-C12-C13 50°; N3 on C4 equatorial; hydrogen bond N3-H···O11 2.08 Å; hydrogen bond O11-H···O15 1.83 Å | 0.00
2: O1-C2-N3-C4 -1°; C2-N3-C4-C5 91°; O1-C2-C10-O11 -163°; C2-C10-O11-H37 78°; C2-C10-C12-C13 -180°; N3 on C4 equatorial; hydrogen bond O15-H···N21 1.94 Å; hydrogen bond N23-H···O15 2.21 Å | 0.34
3: O1-C2-N3-C4 1°; C2-N3-C4-C5 151°; O1-C2-C10-O11 36°; C2-C10-O11-H37 -29°; C2-C10-C12-C13 -63°; N3 on C4 equatorial; hydrogen bond O11-H···O1 2.11 Å; hydrogen bond O15-H···N23 2.12 Å | 1.37
4: O1-C2-N3-C4 10°; C2-N3-C4-C5 -93°; O1-C2-C10-O11 7°; C2-C10-O11-H37 6°; C2-C10-C12-C13 47°; N3 on C4 equatorial; hydrogen bond O11-H···O1 1.91 Å; hydrogen bond O15-H···N23 2.21 Å; hydrogen bond N21-H···O11 2.15 Å; hydrogen bond N23-H···O1 2.30 Å | 1.73
5: O1-C2-N3-C4 2°; C2-N3-C4-C5 -133°; O1-C2-C10-O11 164°; C2-C10-O11-H37 168°; C2-C10-C12-C13 85°; N3 on C4 equatorial | 3.41

### O=C(NC1CCCCC1)C1(C(F)(F)F)CCCC1

1: O1-C2-N3-C4 4°; C2-N3-C4-C5 81°; O1-C2-C10-C11 -135°; C2-C10-C11-F12 52°; N3 on C4 equatorial | 0.00
2: O1-C2-N3-C4 0°; C2-N3-C4-C5 -79°; O1-C2-C10-C11 -137°; C2-C10-C11-F12 58°; N3 on C4 equatorial | 0.07
3: O1-C2-N3-C4 -4°; C2-N3-C4-C5 159°; O1-C2-C10-C11 142°; C2-C10-C11-F12 -179°; N3 on C4 equatorial | 0.13
4: O1-C2-N3-C4 1°; C2-N3-C4-C5 155°; O1-C2-C10-C11 -130°; C2-C10-C11-F12 -67°; N3 on C4 equatorial | 0.33
5: O1-C2-N3-C4 -2°; C2-N3-C4-C5 -78°; O1-C2-C10-C11 135°; C2-C10-C11-F12 -52°; N3 on C4 axial | 0.46